# Reaction thermochemistry (computed, gas phase, 298.15 K, ±0.5 to 1.2 kcal/mol)

reaction	type	reaction enthalpy (kcal/mol)	Gibbs energy of reaction (kcal/mol)
C=CCSC=Cc1ccc(Cl)cc1 + water (O) → CC(O)CSC=Cc1ccc(Cl)cc1	addition of water to the C=C bond	-12.7	-1.2
C=CCSC=Cc1ccc(Cl)cc1 + chlorine (ClCl) → C=CCSC=Cc1ccc(Cl)cc1Cl + hydrogen chloride (Cl)	chlorination of the aromatic ring	-28.3	-27.5
C=CCSC=Cc1ccc(Cl)cc1 + bromine (BrBr) → Clc1ccc(C=CSCC(Br)CBr)cc1	addition of bromine to the C=C bond	-28.9	-16.0
C=CCSC=Cc1ccc(Cl)cc1 + 1,3-butadiene (C=CC=C) → C=CCSC1CC=CCC1c1ccc(Cl)cc1	Diels-Alder reaction with 1,3-butadiene	-37.5	-21.9
N#CCC1CCC(Cl)C1 → N#CCC1C=CCC1 + hydrogen chloride (Cl)	loss of hydrogen chloride	15.1	4.3
N#CCC1CCC(Cl)C1 → N#CCC1CC=CC1 + hydrogen chloride (Cl)	loss of hydrogen chloride	14.7	3.8
N#CCC1CCC(Cl)C1 + methane (C) → acetonitrile (CC#N) + CC1CCC(Cl)C1	exchange of groups with methane	3.0	1.5
N#CCC1CCC(Cl)C1 + methane (C) → hydrogen cyanide (C#N) + CCC1CCC(Cl)C1	exchange of groups with methane	11.0	10.4
COc1ccc(C(=O)C(=O)F)cc1 + chlorine (ClCl) → COc1ccc(C(=O)C(=O)F)cc1Cl + hydrogen chloride (Cl)	chlorination of the aromatic ring	-26.6	-25.9
COc1ccc(C(=O)C(=O)F)cc1 + water (O) → COc1ccc(C(O)(O)C(=O)F)cc1	hydration of the carbonyl group	-5.9	5.6
COc1ccc(C(=O)C(=O)F)cc1 + methane (C) → CC(=O)F + COc1ccc(C=O)cc1	exchange of groups with methane	-3.3	-5.6
COc1ccc(C(=O)C(=O)F)cc1 + nitric acid (O[N+](=O)[O-]) → COc1ccc(C(=O)C(=O)F)c([N+](=O)[O-])c1 + water (O)	nitration of the aromatic ring with nitric acid	-25.3	-23.3
CSc1nc2ccc(O)cc2[nH]1 + chlorine (ClCl) → CSc1nc2c(Cl)cc(O)cc2[nH]1 + hydrogen chloride (Cl)	chlorination of the aromatic ring	-28.3	-27.8
CSc1nc2ccc(O)cc2[nH]1 + nitric acid (O[N+](=O)[O-]) → CSc1nc2c([N+](=O)[O-])cc(O)cc2[nH]1 + water (O)	nitration of the aromatic ring with nitric acid	-26.5	-25.1
CSc1nc2ccc(O)cc2[nH]1 + chlorine (ClCl) → Oc1ccc2nc(SCCl)[nH]c2c1 + hydrogen chloride (Cl)	chlorination of a saturated carbon	-25.3	-24.3
CSc1nc2ccc(O)cc2[nH]1 + chlorine (ClCl) → CSc1nc2ccc(O)c(Cl)c2[nH]1 + hydrogen chloride (Cl)	chlorination of the aromatic ring	-30.3	-29.6
C=CCC(=N)Cc1ccccc1 + water (O) → CC(O)CC(=N)Cc1ccccc1	addition of water to the C=C bond	-16.2	-4.3
C=CCC(=N)Cc1ccccc1 + nitric acid (O[N+](=O)[O-]) → C=CCC(=N)Cc1cccc([N+](=O)[O-])c1 + water (O)	nitration of the aromatic ring with nitric acid	-30.4	-28.5
C=CCC(=N)Cc1ccccc1 + chlorine (ClCl) → C=CC(Cl)C(=N)Cc1ccccc1 + hydrogen chloride (Cl)	chlorination of a saturated carbon	-28.9	-27.7
C=CCC(=N)Cc1ccccc1 + bromine (BrBr) → N=C(Cc1ccccc1)CC(Br)CBr	addition of bromine to the C=C bond	-30.3	-18.0
C=COCCCO + 1,3-butadiene (C=CC=C) → OCCCOC1CC=CCC1	Diels-Alder reaction with 1,3-butadiene	-37.1	-22.2
C=COCCCO + hydrogen bromide (Br) → CC(Br)OCCCO	addition of hydrogen bromide to the C=C bond	-19.2	-8.5
C=COCCCO + water (O) → CC(O)OCCCO	addition of water to the C=C bond	-15.1	-3.9
C=COCCCO + bromine (BrBr) → OCCCOC(Br)CBr	addition of bromine to the C=C bond	-26.9	-16.5
CC(=O)OCNCC(F)(F)F + chlorine (ClCl) → CC(=O)OCNC(Cl)C(F)(F)F + hydrogen chloride (Cl)	chlorination of a saturated carbon	-29.0	-27.8
CC(=O)OCNCC(F)(F)F + chlorine (ClCl) → O=C(CCl)OCNCC(F)(F)F + hydrogen chloride (Cl)	chlorination of a saturated carbon	-22.4	-20.9
CC(=O)OCNCC(F)(F)F + methane (C) → CCNCOC(C)=O + fluoroform (FC(F)F)	exchange of groups with methane	7.4	5.2
CC(=O)OCNCC(F)(F)F + water (O) → acetic acid (CC(=O)O) + OCNCC(F)(F)F	hydrolysis of the C(=O)-O bond	4.4	3.0
O=[N+]([O-])C(Cl)CCCCl → O=[N+]([O-])C=CCCCl + hydrogen chloride (Cl)	loss of hydrogen chloride	12.3	1.1
O=[N+]([O-])C(Cl)CCCCl + chlorine (ClCl) → O=[N+]([O-])C(Cl)CC(Cl)CCl + hydrogen chloride (Cl)	chlorination of a saturated carbon	-28.6	-28.0
O=[N+]([O-])C(Cl)CCCCl + water (O) → O=[N+]([O-])C(O)CCCCl + hydrogen chloride (Cl)	exchange of chlorine for hydroxyl	-2.8	-2.2
O=[N+]([O-])C(Cl)CCCCl + water (O) → O=[N+]([O-])C(Cl)CCCO + hydrogen chloride (Cl)	exchange of chlorine for hydroxyl	5.7	6.0
CS(=O)(=O)c1ccccc1CNC(=O)Nc1nc[nH]n1 + chlorine (ClCl) → CS(=O)(=O)c1ccccc1C(Cl)NC(=O)Nc1nc[nH]n1 + hydrogen chloride (Cl)	chlorination of a saturated carbon	-26.9	-26.4
CS(=O)(=O)c1ccccc1CNC(=O)Nc1nc[nH]n1 + nitric acid (O[N+](=O)[O-]) → CS(=O)(=O)c1ccc([N+](=O)[O-])cc1CNC(=O)Nc1nc[nH]n1 + water (O)	nitration of the aromatic ring with nitric acid	-29.1	-27.3
CS(=O)(=O)c1ccccc1CNC(=O)Nc1nc[nH]n1 + chlorine (ClCl) → O=C(NCc1ccccc1S(=O)(=O)CCl)Nc1nc[nH]n1 + hydrogen chloride (Cl)	chlorination of a saturated carbon	-23.1	-22.3
CS(=O)(=O)c1ccccc1CNC(=O)Nc1nc[nH]n1 + water (O) → CS(=O)(=O)c1ccccc1CN + O=C(O)Nc1nc[nH]n1	hydrolysis of the C(=O)-N bond	9.4	7.1
N#Cc1nnc(Br)s1 + hydrogen chloride (Cl) → N#Cc1nnc(Cl)s1 + hydrogen bromide (Br)	exchange of bromine for chlorine	1.4	1.4
N#Cc1nnc(Br)s1 + methane (C) → hydrogen cyanide (C#N) + Cc1nnc(Br)s1	exchange of groups with methane	-2.0	-2.7
N#Cc1nnc(Br)s1 + water (O) → NC(=O)c1nnc(Br)s1	addition of water to the C≡N bond	-27.6	-16.3
Oc1nc2ccccc2[nH]1 + nitric acid (O[N+](=O)[O-]) → O=[N+]([O-])c1ccc2[nH]c(O)nc2c1 + water (O)	nitration of the aromatic ring with nitric acid	-31.4	-30.0
Oc1nc2ccccc2[nH]1 + chlorine (ClCl) → Oc1nc2cc(Cl)ccc2[nH]1 + hydrogen chloride (Cl)	chlorination of the aromatic ring	-29.1	-28.6
Oc1nc2ccccc2[nH]1 + nitric acid (O[N+](=O)[O-]) → O=[N+]([O-])c1cccc2nc(O)[nH]c12 + water (O)	nitration of the aromatic ring with nitric acid	-33.4	-31.7
Oc1nc2ccccc2[nH]1 + chlorine (ClCl) → Oc1nc2ccc(Cl)cc2[nH]1 + hydrogen chloride (Cl)	chlorination of the aromatic ring	-29.0	-28.6
COc1cccc(C=CCC(C)=O)c1 + water (O) → COc1cccc(CC(O)CC(C)=O)c1	addition of water to the C=C bond	-11.7	0.1
COc1cccc(C=CCC(C)=O)c1 + nitric acid (O[N+](=O)[O-]) → COc1ccc([N+](=O)[O-])c(C=CCC(C)=O)c1 + water (O)	nitration of the aromatic ring with nitric acid	-29.0	-27.5
COc1cccc(C=CCC(C)=O)c1 + chlorine (ClCl) → COc1ccc(Cl)c(C=CCC(C)=O)c1 + hydrogen chloride (Cl)	chlorination of the aromatic ring	-28.7	-28.0
COc1cccc(C=CCC(C)=O)c1 + hydrogen ([H][H]) → COc1cccc(C=CCC(C)O)c1	hydrogenation of the C=O bond	-15.5	-6.3